# Bonds broken and formed, computed (isolated molecules, 298.15 K, bond dissociation enthalpies in kcal/mol, ±0.5 kcal/mol)

C#CCC1CC1S + ClCl → SC1CC1Cl + C#CCCl; broken C-C in C#CCC1CC1S 87.3, Cl-Cl in ClCl 57.8; formed C-Cl in SC1CC1Cl 91.0, C-Cl in C#CCCl 69.6; ΔH 145.1 - 160.6 = -15.5 kcal/mol

CC(CC(=O)O)C1CC1 + Cl → O=C(O)CC(CCl)C1CC1 + [H][H]; broken C-H in CC(CC(=O)O)C1CC1 102.2, Cl-H in Cl 103.0; formed C-Cl in O=C(O)CC(CCl)C1CC1 85.7, H-H in [H][H] 104.1; ΔH 205.2 - 189.8 = 15.4 kcal/mol

CC(C)(C)CC=S + Br → CC(C)(C)CC(=S)Br + [H][H]; broken C-H in CC(C)(C)CC=S 90.5, Br-H in Br 87.2; formed C-Br in CC(C)(C)CC(=S)Br 63.1, H-H in [H][H] 104.1; ΔH 177.7 - 167.2 = 10.5 kcal/mol

C=CC(NC=CB(O)O)C(=O)OC + C → C=CC(NC=CB(O)O)C(C)=O + CO; broken C-O in C=CC(NC=CB(O)O)C(=O)OC 100.9, C-H in C 104.7; formed C-C in C=CC(NC=CB(O)O)C(C)=O 86.6, O-H in CO 104.7; ΔH 205.6 - 191.3 = 14.3 kcal/mol